Calculated conformers of CS[C@@]1(P(C)C)CC[C@H](NC(C)=O)C[C@H]1[N+](=O)[O-] (isolated molecules, atoms numbered as in the SMILES, hydrogens last, from a machine-learned potential, ±0.4 kJ/mol)

conformer  shape                                                                                                                                                                             energy above the lowest (kJ/mol)
1          C1-S2-C3-P4 -149°; S2-C3-P4-C5 65°; C8-C9-N10-C11 78°; C9-N10-C11-C12 -175°; C14-C15-N16-O17 70°; S2 on C3 equatorial; P4 on C3 axial; N10 on C9 equatorial; N16 on C15 axial     0.00
2          C1-S2-C3-P4 78°; S2-C3-P4-C5 -40°; C8-C9-N10-C11 81°; C9-N10-C11-C12 -176°; C14-C15-N16-O17 63°; S2 on C3 equatorial; P4 on C3 axial; N10 on C9 equatorial; N16 on C15 axial      9.32
3          C1-S2-C3-P4 63°; S2-C3-P4-C5 -174°; C8-C9-N10-C11 161°; C9-N10-C11-C12 -177°; C14-C15-N16-O17 60°; S2 on C3 equatorial; P4 on C3 axial; N10 on C9 equatorial; N16 on C15 axial    14.01
4          C1-S2-C3-P4 -95°; S2-C3-P4-C5 173°; C8-C9-N10-C11 161°; C9-N10-C11-C12 -176°; C14-C15-N16-O17 -119°; S2 on C3 axial; P4 on C3 equatorial; N10 on C9 axial; N16 on C15 equatorial  14.51
5          C1-S2-C3-P4 55°; S2-C3-P4-C5 -180°; C8-C9-N10-C11 85°; C9-N10-C11-C12 13°; C14-C15-N16-O17 -160°; S2 on C3 axial; P4 on C3 equatorial; N10 on C9 axial; N16 on C15 equatorial     15.40